Binding of pairs of molecules, computed (gas phase, best geometry found, against the relaxed molecules far apart, ±0.4 kJ/mol):

pair,binding energy (kJ/mol)
CO/C(C)=N/O with c1ccoc1,17.8
C#C[C@@H](O)S with ClC(Cl)Cl,17.3

22
CO/C(C)=N/O and c1ccoc1, binding energy 17.8 kJ/mol
C -0.307 1.644 2.544
O -1.486 2.025 1.840
C -1.679 1.423 0.653
C -2.930 1.831 -0.043
N -0.820 0.578 0.230
O -1.229 0.071 -1.024
H -0.317 2.221 3.462
H -0.322 0.578 2.762
H 0.580 1.872 1.956
H -3.440 2.592 0.537
H -3.578 0.966 -0.173
H -2.696 2.209 -1.036
H -0.516 -0.544 -1.228
C 1.921 -0.930 -1.212
C 2.583 -1.879 -2.059
C 2.455 -3.079 -1.445
O 1.762 -2.953 -0.283
C 1.447 -1.638 -0.156
H 1.822 0.131 -1.357
H 3.085 -1.690 -2.991
H 2.779 -4.072 -1.692
H 0.888 -1.356 0.716

14
C#C[C@@H](O)S and ClC(Cl)Cl, binding energy 17.3 kJ/mol
C 0.607 -0.091 3.258
C 0.177 -0.027 2.134
C -0.349 -0.006 0.772
O 0.193 -1.041 -0.020
S -2.175 0.007 0.792
H 0.993 -0.131 4.246
H -0.064 0.918 0.274
H -0.045 -1.881 0.382
H -2.299 -0.701 1.920
Cl -1.029 1.170 -2.608
C 0.595 0.490 -2.700
Cl 1.763 1.582 -1.958
Cl 1.036 0.139 -4.364
H 0.598 -0.429 -2.130